Calculated conformers of C(=C\c1ccco1)/OCc1ccncc1 (gas phase, atoms numbered as in the SMILES, hydrogens last, ±0.4 kJ/mol):

{"conformer": "1", "shape": "C1-C2-C3-C4 -179°; C2-C1-O8-C9 4°; C1-O8-C9-C10 -75°; O8-C9-C10-C11 160°", "energy_above_the_lowest_kj_per_mol": 0.00}
{"conformer": "2", "shape": "C1-C2-C3-C4 -178°; C2-C1-O8-C9 3°; C1-O8-C9-C10 -74°; O8-C9-C10-C11 -25°", "energy_above_the_lowest_kj_per_mol": 0.07}
{"conformer": "3", "shape": "C1-C2-C3-C4 180°; C2-C1-O8-C9 0°; C1-O8-C9-C10 179°; O8-C9-C10-C11 -7°", "energy_above_the_lowest_kj_per_mol": 0.39}
{"conformer": "4", "shape": "C1-C2-C3-C4 180°; C2-C1-O8-C9 173°; C1-O8-C9-C10 -72°; O8-C9-C10-C11 -18°", "energy_above_the_lowest_kj_per_mol": 4.61}